Conformers (calculated, gas phase, atoms numbered as in the SMILES, hydrogens last, machine-learned potential, ±0.1 kcal/mol):

**NC(=O)[C@@H]1CS[C@@H]1C(=O)Nc1cnoc1F**

conformer: shape | energy above the lowest (kcal/mol)
1: H17-N1-C2-O3 9°; N1-C2-C4-C5 160°; S6-C7-C8-O9 171°; C7-C8-N10-C11 -178°; C8-N10-C11-C12 0°; hydrogen bond N1-H···O9 2.03 Å | 0.00
2: H17-N1-C2-O3 15°; N1-C2-C4-C5 -163°; S6-C7-C8-O9 176°; C7-C8-N10-C11 -176°; C8-N10-C11-C12 9° | 1.18
3: H17-N1-C2-O3 -164°; N1-C2-C4-C5 31°; S6-C7-C8-O9 36°; C7-C8-N10-C11 -179°; C8-N10-C11-C12 13°; hydrogen bond N10-H···O3 2.11 Å | 3.22
4: H17-N1-C2-O3 -163°; N1-C2-C4-C5 -28°; S6-C7-C8-O9 -65°; C7-C8-N10-C11 -179°; C8-N10-C11-C12 1° | 3.30
5: H17-N1-C2-O3 -179°; N1-C2-C4-C5 -151°; S6-C7-C8-O9 91°; C7-C8-N10-C11 176°; C8-N10-C11-C12 -11°; hydrogen bond N10-H···O3 1.88 Å | 3.35

**FC(F)(F)O[C@@H]1OCC[C@@H]1Cl**

1: F1-C2-O5-C6 -63°; C2-O5-C6-O7 -92° | 0.00
2: F1-C2-O5-C6 79°; C2-O5-C6-O7 -64° | 0.15
3: F1-C2-O5-C6 -64°; C2-O5-C6-O7 -88° | 2.77

**O=C(O)c1ccc(N(C(F)F)S(=O)(=O)c2nnn[nH]2)c(O)c1**

1: O1-C2-O3-H23 0°; O1-C2-C4-C5 0°; C6-C7-N8-C9 73°; C7-N8-C9-F10 -53°; C7-N8-S12-O13 -180° | 0.00
2: O1-C2-O3-H23 0°; O1-C2-C4-C5 0°; C6-C7-N8-C9 -86°; C7-N8-C9-F10 67°; C7-N8-S12-O13 -20° | 1.75
3: O1-C2-O3-H23 0°; O1-C2-C4-C5 0°; C6-C7-N8-C9 110°; C7-N8-C9-F10 91°; C7-N8-S12-O13 179° | 2.98
4: O1-C2-O3-H23 0°; O1-C2-C4-C5 178°; C6-C7-N8-C9 -120°; C7-N8-C9-F10 123°; C7-N8-S12-O13 -175° | 3.01

**C=C[C@@H](CC(C)=O)OC/C=C/c1ccc(N)cc1**

1: C1-C2-C3-C4 119°; C2-C3-C4-C5 -178°; C3-C4-C5-C6 -112°; C2-C3-O8-C9 74°; C3-O8-C9-C10 -180° | 0.00
2: C1-C2-C3-C4 -108°; C2-C3-C4-C5 -66°; C3-C4-C5-C6 169°; C2-C3-O8-C9 80°; C3-O8-C9-C10 -168° | 0.67
3: C1-C2-C3-C4 123°; C2-C3-C4-C5 65°; C3-C4-C5-C6 98°; C2-C3-O8-C9 73°; C3-O8-C9-C10 80° | 0.99
4: C1-C2-C3-C4 120°; C2-C3-C4-C5 62°; C3-C4-C5-C6 96°; C2-C3-O8-C9 65°; C3-O8-C9-C10 170° | 1.22
5: C1-C2-C3-C4 -122°; C2-C3-C4-C5 -70°; C3-C4-C5-C6 175°; C2-C3-O8-C9 150°; C3-O8-C9-C10 175° | 2.09

**C=C[C@@H](CC(C)=O)OC/C=C\c1ccc(N)cc1**

1: C1-C2-C3-C4 119°; C2-C3-C4-C5 175°; C3-C4-C5-C6 54°; C2-C3-O8-C9 68°; C3-O8-C9-C10 60° | 0.00
2: C1-C2-C3-C4 118°; C2-C3-C4-C5 -180°; C3-C4-C5-C6 -110°; C2-C3-O8-C9 71°; C3-O8-C9-C10 171° | 0.52
3: C1-C2-C3-C4 -106°; C2-C3-C4-C5 -66°; C3-C4-C5-C6 167°; C2-C3-O8-C9 78°; C3-O8-C9-C10 -175° | 1.60
4: C1-C2-C3-C4 -118°; C2-C3-C4-C5 -170°; C3-C4-C5-C6 -155°; C2-C3-O8-C9 107°; C3-O8-C9-C10 -71° | 1.80
5: C1-C2-C3-C4 126°; C2-C3-C4-C5 -58°; C3-C4-C5-C6 -57°; C2-C3-O8-C9 70°; C3-O8-C9-C10 175° | 2.30

**O=C(CN(Cc1ccc[nH]1)c1cc[nH]c1[N+](=O)[O-])c1ccccc1**

1: O1-C2-C3-N4 10°; C2-C3-N4-C5 -84°; C3-N4-C5-C6 134°; N4-C5-C6-C7 131°; C3-N4-C11-C12 146°; hydrogen bond N10-H···O1 2.05 Å | 0.00
2: O1-C2-C3-N4 137°; C2-C3-N4-C5 -70°; C3-N4-C5-C6 73°; N4-C5-C6-C7 -113°; C3-N4-C11-C12 15°; hydrogen bond N10-H···O18 2.12 Å | 0.34
3: O1-C2-C3-N4 -134°; C2-C3-N4-C5 -165°; C3-N4-C5-C6 -62°; N4-C5-C6-C7 106°; C3-N4-C11-C12 15° | 3.34
4: O1-C2-C3-N4 137°; C2-C3-N4-C5 155°; C3-N4-C5-C6 111°; N4-C5-C6-C7 -69°; C3-N4-C11-C12 -11°; hydrogen bond N10-H···O17 2.28 Å | 3.78
5: O1-C2-C3-N4 130°; C2-C3-N4-C5 -59°; C3-N4-C5-C6 173°; N4-C5-C6-C7 133°; C3-N4-C11-C12 63°; hydrogen bond N10-H···O18 2.27 Å | 4.08